Binding of pairs of molecules, calculated (gas phase, best geometry found, against the relaxed molecules far apart, from a machine-learned potential, ±0.004 eV)

pair: binding energy (eV)
CC(C)C[P@@H]F with CN(C)C (trimethylamine): 0.194
CCNC(C)=O with Cl (hydrogen chloride): 0.402
[C-]#N (cyanide) with OC=O: 1.236